## Calculated vibrations (gas phase, harmonic)

### CO[C@H]1C(=O)NC(=O)[C@H]1c1ccc(C#N)cc1, C12H10N2O3

Vibrational wavenumbers, cm⁻¹: 28, 39, 49, 96, 110, 125, 139, 164, 186, 242, 252, 272, 302, 377, 406, 410, 449, 504, 545, 553, 556, 621, 640, 657, 665, 725, 749, 764, 789, 831, 849, 855, 903, 954, 972, 980, 986, 1043, 1062, 1132, 1154, 1190, 1195, 1202, 1212, 1222, 1225, 1263, 1288, 1312, 1335, 1350, 1366, 1376, 1383, 1447, 1482, 1500, 1521, 1552, 1614, 1663, 1805, 1848, 2281, 3024, 3043, 3055, 3102, 3159, 3179, 3202, 3211, 3216, 3619
Zero-point energy: 128.1 kcal/mol
Entropy at 298.15 K (vibrations below 60 cm^-1 counted as 60): 513.4 J/(mol K)
Rotational constants (GHz): 1.065, 0.261, 0.235

### CCC[P@](C)[C@H]1NCCc2ncncc21, C11H18N3P

Vibrational wavenumbers, cm⁻¹: 36, 41, 61, 89, 108, 144, 155, 180, 196, 225, 250, 270, 303, 324, 349, 362, 391, 435, 448, 487, 536, 599, 644, 698, 727, 738, 741, 770, 779, 831, 840, 863, 898, 906, 923, 942, 951, 972, 1009, 1030, 1046, 1063, 1084, 1110, 1131, 1172, 1192, 1206, 1216, 1234, 1243, 1248, 1264, 1277, 1294, 1315, 1329, 1334, 1376, 1380, 1400, 1417, 1435, 1463, 1466, 1470, 1481, 1485, 1497, 1499, 1507, 1512, 1515, 1599, 1622, 2934, 2956, 3015, 3023, 3034, 3034, 3053, 3055, 3073, 3096, 3108, 3109, 3116, 3125, 3130, 3168, 3189, 3543
Zero-point energy: 177.1 kcal/mol
Entropy at 298.15 K (vibrations below 60 cm^-1 counted as 60): 517.7 J/(mol K)
Rotational constants (GHz): 1.035, 0.334, 0.290

### CCC[P@](C)[C@@H]1NCCc2ncncc21, C11H18N3P

Vibrational wavenumbers, cm⁻¹: 27, 38, 61, 85, 107, 118, 153, 161, 203, 219, 248, 255, 286, 303, 348, 368, 403, 423, 458, 489, 532, 599, 647, 694, 718, 734, 756, 782, 792, 818, 829, 862, 898, 912, 918, 923, 953, 975, 1011, 1025, 1054, 1065, 1096, 1112, 1124, 1166, 1184, 1196, 1208, 1242, 1243, 1252, 1256, 1274, 1316, 1321, 1331, 1340, 1374, 1376, 1384, 1417, 1430, 1460, 1466, 1472, 1476, 1484, 1495, 1498, 1505, 1507, 1514, 1596, 1617, 2992, 3002, 3029, 3032, 3034, 3038, 3042, 3054, 3077, 3092, 3099, 3110, 3116, 3125, 3135, 3172, 3189, 3506
Zero-point energy: 177.0 kcal/mol
Entropy at 298.15 K (vibrations below 60 cm^-1 counted as 60): 522.3 J/(mol K)
Rotational constants (GHz): 0.734, 0.371, 0.322

### CC[C@H](Cl)CCN, C5H12ClN

Vibrational wavenumbers, cm⁻¹: 60, 104, 142, 190, 220, 238, 258, 336, 379, 474, 555, 653, 782, 823, 876, 901, 930, 1000, 1026, 1071, 1105, 1109, 1154, 1178, 1260, 1298, 1312, 1340, 1343, 1383, 1413, 1424, 1426, 1474, 1487, 1510, 1516, 1518, 1661, 3001, 3015, 3029, 3046, 3083, 3088, 3095, 3119, 3122, 3127, 3508, 3597
Zero-point energy: 106.9 kcal/mol
Entropy at 298.15 K (vibrations below 60 cm^-1 counted as 60): 388.3 J/(mol K)
Rotational constants (GHz): 2.846, 1.348, 1.074

### C#Cn1nc(S)nc1[N+](=O)[O-], C4H2N4O2S

Vibrational wavenumbers, cm⁻¹: 12, 110, 132, 152, 165, 246, 292, 297, 388, 418, 429, 494, 600, 620, 630, 686, 714, 717, 766, 852, 946, 1009, 1115, 1253, 1319, 1368, 1416, 1472, 1560, 1620, 2228, 2716, 3468
Zero-point energy: 43.2 kcal/mol
Entropy at 298.15 K (vibrations below 60 cm^-1 counted as 60): 413.6 J/(mol K)
Rotational constants (GHz): 1.615, 0.727, 0.502

### O=C(CC(=O)C(F)F)c1ccncc1, C9H7F2NO2

Vibrational wavenumbers, cm⁻¹: 25, 36, 46, 85, 101, 150, 177, 255, 296, 328, 380, 424, 446, 460, 483, 572, 585, 635, 673, 724, 749, 803, 824, 866, 893, 971, 992, 1007, 1011, 1025, 1086, 1106, 1121, 1138, 1175, 1231, 1245, 1255, 1263, 1346, 1364, 1376, 1404, 1440, 1446, 1528, 1609, 1641, 1743, 1806, 3060, 3121, 3126, 3181, 3186, 3208, 3218
Zero-point energy: 93.6 kcal/mol
Entropy at 298.15 K (vibrations below 60 cm^-1 counted as 60): 467.9 J/(mol K)
Rotational constants (GHz): 1.891, 0.313, 0.304